Computed geometry (isolated molecules, Å, at the energy minimum):

40
C14H22O4
H 2.7535 0.4271 -1.9036
C 1.1062 0.0861 -0.0333
C 0.5239 1.6153 2.4611
C 1.9767 -1.1233 -3.2507
H 0.0954 -0.3683 -2.5812
C 0.0152 1.5895 3.8961
C -0.3992 0.6048 1.7422
C 0.7628 -2.0152 -1.4317
H 2.3303 -1.6422 0.0497
C -0.7473 -2.3573 -1.4392
H -1.3518 -1.5251 -1.0842
H -0.8339 2.2688 4.0229
H 0.4994 0.6484 -0.7487
H 0.5159 2.6075 2.0183
O -1.9300 2.3829 1.4305
H 2.4195 -2.0587 -3.5953
H 0.7771 1.8199 4.6355
H -1.0635 -3.2844 -0.9674
H -2.6467 3.3124 -0.2820
H 3.6544 -1.0700 -1.8129
C -1.4532 1.2653 0.8568
H -2.1491 0.2518 3.0094
O -0.3940 0.2453 4.0916
C -0.6169 -2.3290 -2.9999
C 0.5579 -1.3434 -2.7680
C 2.6505 -0.6601 -1.9089
H 1.2873 -2.9556 -1.6397
H -1.4683 -1.9841 -3.5814
C 1.7434 -1.1116 -0.7004
O 0.2923 -0.3872 1.0307
O -1.8546 0.8350 -0.1922
H 1.5335 1.2101 2.4305
H -1.0899 -1.1716 2.7878
H -3.8314 2.3333 0.5965
H 1.8855 0.7530 0.3518
C -1.1143 -0.0949 2.9252
H -3.2712 3.8810 1.2920
H -0.2729 -3.2921 -3.3772
H 2.0995 -0.3777 -4.0350
C -2.9918 3.0147 0.7043

Structure: COC(=O)[C@@]1(OC[C@@H]2CC[C@H]3CC[C@@H]32)CCOC1